**Proton affinities of NCC1CN1, computed (isolated molecules, 298.15 K, ±0.4 kcal/mol)**

ion formed: atom; proton affinity (kcal/mol)
NCC1C[NH2+]1: N; 228.3
[NH3+]CC1CN1: N; 224.5